Calculated electron affinities of radicals (isolated molecules, 298.15 K, machine-learned potential, ±0.5 kcal/mol):

radical: anion; electron affinity (kcal/mol)
- COC(=O)[CH]N=CB(O)O: COC(=O)[CH-]N=CB(O)O; 53.2
- COC(=O)CN=CB([O])O: COC(=O)CN=CB([O-])O; 76.3
- COC(=O)[CH]N=CC(C)(C)C: COC(=O)[CH-]N=CC(C)(C)C; 41.0
- COC(=O)[CH]N=CC1CC1: COC(=O)[CH-]N=CC1CC1; 37.6
- COC(=O)[CH]N=CCC#N: COC(=O)[CH-]N=CCC#N; 52.1
- COC(=O)CN=C[CH]C#N: COC(=O)CN=C[CH-]C#N; 58.6